Reaction enthalpies from bond strengths, computed (isolated molecules, 298.15 K, bond dissociation enthalpies in kcal/mol, ±0.6 kcal/mol):

c1ccc(C2CCC2c2ccccc2)cc1 + chlorine, ClCl → hydrogen chloride, Cl + Clc1ccccc1C1CCC1c1ccccc1: ΔH -29.9 kcal/mol
  broken: H-C in c1ccc(C2CCC2c2ccccc2)cc1 112.0, Cl-Cl in chlorine, ClCl 57.8
  formed: H-Cl in hydrogen chloride, Cl 103.0, C-Cl in Clc1ccccc1C1CCC1c1ccccc1 96.7

phenoxycyclobutane, c1ccc(OC2CCC2)cc1 + chlorine, ClCl → Clc1ccc(OC2CCC2)cc1 + hydrogen chloride, Cl: ΔH -29.2 kcal/mol
  broken: C-H in phenoxycyclobutane, c1ccc(OC2CCC2)cc1 113.6, Cl-Cl in chlorine, ClCl 57.8
  formed: C-Cl in Clc1ccc(OC2CCC2)cc1 97.6, H-Cl in hydrogen chloride, Cl 103.0

2-cyclobutylthiophene, c1csc(C2CCC2)c1 + chlorine, ClCl → hydrogen chloride, Cl + ClC1(c2cccs2)CCC1: ΔH -30.9 kcal/mol
  broken: H-C in 2-cyclobutylthiophene, c1csc(C2CCC2)c1 84.5, Cl-Cl in chlorine, ClCl 57.8
  formed: H-Cl in hydrogen chloride, Cl 103.0, C-Cl in ClC1(c2cccs2)CCC1 70.2